Proton affinities of O=CC1COCO1 (calculated, gas phase, 298.15 K, from a machine-learned potential, ±0.4 kcal/mol):

ion formed	atom	proton affinity (kcal/mol)
O=CC1COC[OH+]1	O	191.5
[OH+]=CC1COCO1	O	191.0
O=CC1C[OH+]CO1	O	186.4